Calculated vibrations (gas phase, harmonic)

**CC(C)(CC(F)F)c1c(N)cc([N+](=O)[O-])nc1Br, C10H12BrF2N3O2**

Harmonic vibrations (cm^-1): 30, 36, 52, 71, 88, 132, 149, 165, 177, 195, 222, 228, 262, 282, 298, 331, 346, 364, 380, 412, 427, 464, 477, 496, 527, 536, 557, 567, 599, 608, 638, 651, 767, 775, 782, 863, 864, 888, 909, 962, 965, 990, 1022, 1059, 1074, 1108, 1121, 1150, 1156, 1182, 1218, 1245, 1274, 1300, 1318, 1342, 1378, 1399, 1409, 1410, 1432, 1443, 1473, 1486, 1495, 1509, 1514, 1549, 1594, 1610, 1652, 1682, 3043, 3054, 3063, 3107, 3111, 3123, 3137, 3156, 3176, 3227, 3596, 3710
Zero-point energy: 590 kJ/mol
Entropy at 298.15 K (vibrations below 60 cm^-1 counted as 60): 561.9 J/(mol K)
Rotational constants (GHz): 0.444, 0.250, 0.197

**CN(C)c1ccc(C(=O)O)cc1, C9H11NO2**

Harmonic vibrations (cm^-1): 60, 69, 88, 130, 152, 195, 204, 292, 296, 321, 426, 461, 470, 512, 522, 590, 594, 644, 708, 715, 785, 807, 822, 848, 971, 977, 991, 1025, 1089, 1112, 1139, 1148, 1152, 1197, 1202, 1239, 1276, 1348, 1366, 1392, 1396, 1448, 1467, 1489, 1496, 1504, 1521, 1538, 1572, 1612, 1661, 1788, 2995, 3000, 3085, 3086, 3138, 3149, 3204, 3210, 3228, 3229, 3784
Zero-point energy: 496 kJ/mol
Entropy at 298.15 K (vibrations below 60 cm^-1 counted as 60): 442.5 J/(mol K)
Rotational constants (GHz): 2.726, 0.469, 0.403

**C=C[C@H]1C[C@H]2NCCC[C@H]2CC[C@@H]1C(=O)OC, C14H23NO2**

Harmonic vibrations (cm^-1): 42, 58, 73, 78, 88, 125, 158, 165, 176, 214, 228, 249, 268, 301, 305, 319, 351, 359, 401, 430, 476, 486, 511, 527, 582, 646, 690, 738, 764, 769, 788, 844, 854, 874, 887, 914, 929, 936, 947, 961, 991, 1019, 1023, 1036, 1056, 1071, 1087, 1093, 1106, 1118, 1134, 1139, 1164, 1172, 1185, 1196, 1208, 1217, 1222, 1255, 1270, 1293, 1300, 1303, 1308, 1315, 1327, 1336, 1343, 1357, 1367, 1373, 1380, 1391, 1392, 1401, 1410, 1428, 1462, 1477, 1484, 1493, 1494, 1495, 1498, 1501, 1507, 1510, 1512, 1691, 1791, 2911, 2932, 3011, 3022, 3024, 3027, 3033, 3040, 3045, 3056, 3062, 3068, 3068, 3072, 3083, 3083, 3090, 3131, 3143, 3144, 3174, 3234, 3519
Zero-point energy: 940 kJ/mol
Entropy at 298.15 K (vibrations below 60 cm^-1 counted as 60): 542.1 J/(mol K)
Rotational constants (GHz): 0.962, 0.267, 0.237